Computed tautomers (isolated molecules, 298.15 K, ±0.6 kcal/mol)

{"tautomer_a": "CC(=O)COC(=N)Cc1ccco1", "tautomer_b": "CC(O)=COC(=N)Cc1ccco1", "delta_h_a_to_b_kcal_per_mol": 9.6, "delta_g_a_to_b_kcal_per_mol": 9.5, "b_at_equilibrium": "<1"}
{"tautomer_a": "CC(=O)COC(=N)Cc1ccco1", "tautomer_b": "C=C(O)COC(=N)Cc1ccco1", "delta_h_a_to_b_kcal_per_mol": 10.2, "delta_g_a_to_b_kcal_per_mol": 11.3, "b_at_equilibrium": "<1"}
{"tautomer_a": "O=C(Cc1ccc(C(F)(F)F)cc1)c1cccs1", "tautomer_b": "OC(=Cc1ccc(C(F)(F)F)cc1)c1cccs1", "delta_h_a_to_b_kcal_per_mol": 8.3, "delta_g_a_to_b_kcal_per_mol": 8.3, "b_at_equilibrium": "<1"}
{"tautomer_a": "CCC(CC#N)C(C)=O", "tautomer_b": "C=C(O)C(CC)CC#N", "delta_h_a_to_b_kcal_per_mol": 10.7, "delta_g_a_to_b_kcal_per_mol": 11.0, "b_at_equilibrium": "<1"}
{"tautomer_a": "CCC(CC#N)C(C)=O", "tautomer_b": "CCC(CC#N)=C(C)O", "delta_h_a_to_b_kcal_per_mol": 11.4, "delta_g_a_to_b_kcal_per_mol": 11.1, "b_at_equilibrium": "<1"}